# Computed electron affinities of radicals (isolated molecules, 298.15 K, from a machine-learned potential, ±2 kJ/mol)

{"radical": "[O]C1CCC1", "anion": "[O-]C1CCC1", "electron_affinity_kj_per_mol": 186.4}
{"radical": "CC#C[CH]C(=O)C(=O)COC", "anion": "CC#C[CH-]C(=O)C(=O)COC", "electron_affinity_kj_per_mol": 239.8}
{"radical": "CC#CCC(=O)C(=O)[CH]OC", "anion": "CC#CCC(=O)C(=O)[CH-]OC", "electron_affinity_kj_per_mol": 198.6}
{"radical": "[C]#CCNC(=O)OCS(C)(=O)=O", "anion": "[C-]#CCNC(=O)OCS(C)(=O)=O", "electron_affinity_kj_per_mol": 358.0}
{"radical": "C#CC[N]C(=O)OCS(C)(=O)=O", "anion": "C#CC[N-]C(=O)OCS(C)(=O)=O", "electron_affinity_kj_per_mol": 350.3}
{"radical": "C#CCNC(=O)O[CH]S(C)(=O)=O", "anion": "C#CCNC(=O)O[CH-]S(C)(=O)=O", "electron_affinity_kj_per_mol": 209.1}
{"radical": "C#CCNC(=O)OCS([CH2])(=O)=O", "anion": "C#CCNC(=O)OCS([CH2-])(=O)=O", "electron_affinity_kj_per_mol": 247.6}
{"radical": "[C]#Cc1coc(C(=O)OC)n1", "anion": "[C-]#Cc1coc(C(=O)OC)n1", "electron_affinity_kj_per_mol": 335.0}
{"radical": "Fc1c(C=Cc2cccc3c2C[N]CC3)n[nH]c1C(F)(F)F", "anion": "Fc1c(C=Cc2cccc3c2C[N-]CC3)n[nH]c1C(F)(F)F", "electron_affinity_kj_per_mol": 112.2}
{"radical": "FC1=C(C(F)(F)F)[N]N=C1C=Cc1cccc2c1CNCC2", "anion": "Fc1c(C=Cc2cccc3c2CNCC3)n[n-]c1C(F)(F)F", "electron_affinity_kj_per_mol": 341.0}
{"radical": "[CH2]C(=O)NC1CCC(=O)C(Br)C1", "anion": "[CH2-]C(=O)NC1CCC(=O)C(Br)C1", "electron_affinity_kj_per_mol": 195.1}
{"radical": "CC(=O)[N]C1CCC(=O)C(Br)C1", "anion": "CC(=O)[N-]C1CCC(=O)C(Br)C1", "electron_affinity_kj_per_mol": 305.5}
{"radical": "CC(=O)NC1C[CH]C(=O)C(Br)C1", "anion": "CC(=O)NC1C[CH-]C(=O)C(Br)C1", "electron_affinity_kj_per_mol": 211.0}
{"radical": "CC(=O)NC1CCC(=O)[C](Br)C1", "anion": "CC(=O)NC1CCC(=O)[C-](Br)C1", "electron_affinity_kj_per_mol": 228.4}